## Bond lengths and angles, calculated (gas phase, atoms numbered as in the SMILES, hydrogens last)

### O=C(CO)Nc1cccc(CO)c1

| bond | length (Å) |
| --- | --- |
| O1=C2 | 1.218 |
| C2-C3 | 1.523 |
| C3-O4 | 1.395 |
| C2-N5 | 1.357 |
| N5-C6 | 1.408 |
| C6:C7 | 1.395 |
| C7:C8 | 1.390 |
| C8:C9 | 1.389 |
| C9:C10 | 1.392 |
| C10-C11 | 1.507 |
| C11-O12 | 1.418 |
| C10:C13 | 1.389 |
| C13:C6 | 1.394 |

| angle | value (degrees) |
| --- | --- |
| O1-C2-C3 | 120.0 |
| O1-C2-N5 | 125.5 |
| C3-C2-N5 | 114.6 |
| C2-C3-O4 | 109.9 |
| C2-N5-C6 | 129.0 |
| N5-C6-C7 | 123.1 |
| N5-C6-C13 | 116.8 |
| C7-C6-C13 | 120.1 |
| C6-C7-C8 | 118.7 |
| C7-C8-C9 | 121.3 |
| C8-C9-C10 | 119.9 |
| C9-C10-C11 | 120.8 |
| C9-C10-C13 | 119.3 |
| C11-C10-C13 | 119.9 |

### CS(=O)(=O)[C@H]1CCC=C[C@H]1OC(F)(F)F

| bond | length (Å) |
| --- | --- |
| C1-S2 | 1.765 |
| S2=O3 | 1.435 |
| S2=O4 | 1.434 |
| S2-C5 | 1.792 |
| C5-C6 | 1.522 |
| C6-C7 | 1.525 |
| C7-C8 | 1.500 |
| C8=C9 | 1.335 |
| C9-C10 | 1.502 |
| C10-O11 | 1.457 |
| O11-C12 | 1.340 |
| C12-F13 | 1.332 |
| C12-F14 | 1.339 |
| C12-F15 | 1.324 |
| C10-C5 | 1.518 |

| angle | value (degrees) |
| --- | --- |
| C1-S2-O3 | 107.1 |
| C1-S2-O4 | 108.6 |
| C1-S2-C5 | 107.2 |
| O3-S2-O4 | 120.2 |
| O3-S2-C5 | 105.7 |
| O4-S2-C5 | 107.3 |
| S2-C5-C6 | 114.0 |
| S2-C5-C10 | 114.2 |
| C6-C5-C10 | 111.5 |
| C5-C6-C7 | 108.5 |
| C6-C7-C8 | 112.0 |
| C7-C8-C9 | 124.2 |
| C8-C9-C10 | 122.6 |
| C9-C10-O11 | 110.5 |

### CC(=O)c1ccc2c(O)c[nH]c2c1

| bond | length (Å) |
| --- | --- |
| C1-C2 | 1.508 |
| C2=O3 | 1.216 |
| C2-C4 | 1.491 |
| C4:C5 | 1.412 |
| C5:C6 | 1.381 |
| C6:C7 | 1.402 |
| C7:C8 | 1.426 |
| C8-O9 | 1.363 |
| C8:C10 | 1.366 |
| C10:N11 | 1.383 |
| N11:C12 | 1.368 |
| C12:C13 | 1.388 |
| C13:C4 | 1.389 |
| C12:C7 | 1.416 |

| angle | value (degrees) |
| --- | --- |
| C1-C2-O3 | 120.6 |
| C1-C2-C4 | 118.7 |
| O3-C2-C4 | 120.8 |
| C2-C4-C5 | 121.8 |
| C2-C4-C13 | 117.5 |
| C5-C4-C13 | 120.7 |
| C4-C5-C6 | 121.2 |
| C5-C6-C7 | 118.8 |
| C6-C7-C8 | 134.3 |
| C6-C7-C12 | 119.4 |
| C8-C7-C12 | 106.3 |
| C7-C8-O9 | 127.7 |
| C7-C8-C10 | 107.9 |
| O9-C8-C10 | 124.4 |

### CC#C[C@H]1NC(=O)[C@H]1C#N

| bond | length (Å) |
| --- | --- |
| C1-C2 | 1.458 |
| C2#C3 | 1.206 |
| C3-C4 | 1.452 |
| C4-N5 | 1.468 |
| N5-C6 | 1.365 |
| C6=O7 | 1.194 |
| C6-C8 | 1.558 |
| C8-C9 | 1.449 |
| C9#N10 | 1.156 |
| C8-C4 | 1.570 |

| angle | value (degrees) |
| --- | --- |
| C1-C2-C3 | 179.0 |
| C2-C3-C4 | 177.3 |
| C3-C4-N5 | 115.5 |
| C3-C4-C8 | 116.0 |
| N5-C4-C8 | 86.8 |
| C4-N5-C6 | 96.6 |
| N5-C6-O7 | 134.1 |
| N5-C6-C8 | 91.0 |
| O7-C6-C8 | 135.0 |
| C6-C8-C9 | 116.3 |
| C6-C8-C4 | 85.2 |
| C9-C8-C4 | 116.9 |
| C8-C9-N10 | 179.4 |